Calculated reaction enthalpies from bond strengths (isolated molecules, 298.15 K, bond dissociation enthalpies in kJ/mol, ±2 kJ/mol)

Cc1cc2cccc(F)c2[nH]1 + Cl (hydrogen chloride) → Cc1cc2cccc(Cl)c2[nH]1 + F (hydrogen fluoride); broken C-F in Cc1cc2cccc(F)c2[nH]1 527.9, Cl-H in Cl (hydrogen chloride) 431.1; formed C-Cl in Cc1cc2cccc(Cl)c2[nH]1 413.8, F-H in F (hydrogen fluoride) 570.3; ΔH 959.0 - 984.1 = -25.1 kJ/mol